Calculated bond dissociation enthalpies of COC(O)CC=O (isolated molecules, 298.15 K, ±0.4 kcal/mol)

bond  radicals formed                        bond dissociation enthalpy (kcal/mol)
O-H   COC([O])CC=O + hydrogen atom ([H])     107.2
C-O   CO[CH]CC=O + hydroxyl radical ([OH])   99.6
C-H   [CH2]OC(O)CC=O + hydrogen atom ([H])   97.2
C-H   CO[C](O)CC=O + hydrogen atom ([H])     94.4
C-H   COC(O)[CH]C=O + hydrogen atom ([H])    94.3
C-H   COC(O)C[C]=O + hydrogen atom ([H])     89.7
C-O   methoxy radical (C[O]) + O=CC[CH]O     89.5
C-O   methyl radical ([CH3]) + [O]C(O)CC=O   85.4
C-C   [CH2]C(O)OC + formyl radical ([CH]=O)  85.3
C-C   CO[CH]O + [CH2]C=O                     83.0